Computed bond strengths (gas phase, 298.15 K, ±0.6 kcal/mol)

**O=C(O)CC(=O)C(F)(F)F**

{"bond": "C-F", "radicals_formed": "O=C(O)CC(=O)[C](F)F + [F]", "bond_dissociation_enthalpy_kcal_per_mol": 115.4}
{"bond": "O-H", "radicals_formed": "[O]C(=O)CC(=O)C(F)(F)F + [H]", "bond_dissociation_enthalpy_kcal_per_mol": 111.5}
{"bond": "C-O", "radicals_formed": "O=[C]CC(=O)C(F)(F)F + [OH]", "bond_dissociation_enthalpy_kcal_per_mol": 109.2}
{"bond": "C-H", "radicals_formed": "O=C(O)[CH]C(=O)C(F)(F)F + [H]", "bond_dissociation_enthalpy_kcal_per_mol": 92.5}
{"bond": "C-C", "radicals_formed": "O=[C]CC(=O)O + F[C](F)F", "bond_dissociation_enthalpy_kcal_per_mol": 83.5}
{"bond": "C-C", "radicals_formed": "O=[C]O + [CH2]C(=O)C(F)(F)F", "bond_dissociation_enthalpy_kcal_per_mol": 82.2}
{"bond": "C-C", "radicals_formed": "[CH2]C(=O)O + O=[C]C(F)(F)F", "bond_dissociation_enthalpy_kcal_per_mol": 80.4}

**C[Si](C)(C)C=Cc1cccc(S)c1**

{"bond": "C-C", "radicals_formed": "[CH]=C[Si](C)(C)C + Sc1c[c]ccc1", "bond_dissociation_enthalpy_kcal_per_mol": 113.6}
{"bond": "C-H", "radicals_formed": "C[Si](C)(C)C=Cc1cc[c]c(S)c1 + [H]", "bond_dissociation_enthalpy_kcal_per_mol": 113.1}
{"bond": "C-H", "radicals_formed": "C[Si](C)(C)C=Cc1[c]ccc(S)c1 + [H]", "bond_dissociation_enthalpy_kcal_per_mol": 112.9}
{"bond": "C-H", "radicals_formed": "C[Si](C)(C)C=Cc1[c]c(S)ccc1 + [H]", "bond_dissociation_enthalpy_kcal_per_mol": 112.8}
{"bond": "C-H", "radicals_formed": "C[Si](C)(C)C=Cc1c[c]cc(S)c1 + [H]", "bond_dissociation_enthalpy_kcal_per_mol": 112.6}
{"bond": "C-Si", "radicals_formed": "C[Si](C)C + [CH]=Cc1cccc(S)c1", "bond_dissociation_enthalpy_kcal_per_mol": 102.5}
{"bond": "C-H", "radicals_formed": "C[Si](C)(C)[C]=Cc1cccc(S)c1 + [H]", "bond_dissociation_enthalpy_kcal_per_mol": 102.3}
{"bond": "C-H", "radicals_formed": "[CH2][Si](C)(C)C=Cc1cccc(S)c1 + [H]", "bond_dissociation_enthalpy_kcal_per_mol": 101.5}
{"bond": "C-H", "radicals_formed": "C[Si](C)(C)C=[C]c1cccc(S)c1 + [H]", "bond_dissociation_enthalpy_kcal_per_mol": 99.9}
{"bond": "C-Si", "radicals_formed": "[CH3] + C[Si](C)C=Cc1cccc(S)c1", "bond_dissociation_enthalpy_kcal_per_mol": 90.6}
{"bond": "C-S", "radicals_formed": "C[Si](C)(C)C=Cc1c[c]ccc1 + [SH]", "bond_dissociation_enthalpy_kcal_per_mol": 87.6}
{"bond": "S-H", "radicals_formed": "C[Si](C)(C)C=Cc1cccc([S])c1 + [H]", "bond_dissociation_enthalpy_kcal_per_mol": 80.3}

**CC(=O)c1cccc(C=CCC(C)(C)C)c1**

{"bond": "C-C", "radicals_formed": "CC(=O)c1c[c]ccc1 + [CH]=CCC(C)(C)C", "bond_dissociation_enthalpy_kcal_per_mol": 117.2}
{"bond": "C-H", "radicals_formed": "CC(=O)c1c[c]cc(C=CCC(C)(C)C)c1 + [H]", "bond_dissociation_enthalpy_kcal_per_mol": 112.8}
{"bond": "C-H", "radicals_formed": "CC(=O)c1[c]ccc(C=CCC(C)(C)C)c1 + [H]", "bond_dissociation_enthalpy_kcal_per_mol": 112.2}
{"bond": "C-H", "radicals_formed": "CC(=O)c1cc[c]c(C=CCC(C)(C)C)c1 + [H]", "bond_dissociation_enthalpy_kcal_per_mol": 112.1}
{"bond": "C-H", "radicals_formed": "CC(=O)c1[c]c(C=CCC(C)(C)C)ccc1 + [H]", "bond_dissociation_enthalpy_kcal_per_mol": 111.3}
{"bond": "C-H", "radicals_formed": "CC(=O)c1cccc(C=[C]CC(C)(C)C)c1 + [H]", "bond_dissociation_enthalpy_kcal_per_mol": 107.1}
{"bond": "C-H", "radicals_formed": "CC(=O)c1cccc([C]=CCC(C)(C)C)c1 + [H]", "bond_dissociation_enthalpy_kcal_per_mol": 104.1}
{"bond": "C-C", "radicals_formed": "[CH]=Cc1cccc(C(C)=O)c1 + [CH2]C(C)(C)C", "bond_dissociation_enthalpy_kcal_per_mol": 102.9}
{"bond": "C-H", "radicals_formed": "[CH2]C(C)(C)CC=Cc1cccc(C(C)=O)c1 + [H]", "bond_dissociation_enthalpy_kcal_per_mol": 102.1}
{"bond": "C-C", "radicals_formed": "C[C]=O + CC(C)(C)CC=Cc1c[c]ccc1", "bond_dissociation_enthalpy_kcal_per_mol": 97.8}
{"bond": "C-H", "radicals_formed": "[CH2]C(=O)c1cccc(C=CCC(C)(C)C)c1 + [H]", "bond_dissociation_enthalpy_kcal_per_mol": 96.6}
{"bond": "C-C", "radicals_formed": "C[C](C)CC=Cc1cccc(C(C)=O)c1 + [CH3]", "bond_dissociation_enthalpy_kcal_per_mol": 87.7}
{"bond": "C-C", "radicals_formed": "[CH3] + CC(C)(C)CC=Cc1cccc([C]=O)c1", "bond_dissociation_enthalpy_kcal_per_mol": 84.9}
{"bond": "C-H", "radicals_formed": "CC(=O)c1cccc(C=C[CH]C(C)(C)C)c1 + [H]", "bond_dissociation_enthalpy_kcal_per_mol": 81.0}
{"bond": "C-C", "radicals_formed": "[CH2]C=Cc1cccc(C(C)=O)c1 + C[C](C)C", "bond_dissociation_enthalpy_kcal_per_mol": 68.3}

**COC=CS(C)(=O)=O**

{"bond": "C-H", "radicals_formed": "COC=[C]S(C)(=O)=O + [H]", "bond_dissociation_enthalpy_kcal_per_mol": 113.2}
{"bond": "C-H", "radicals_formed": "CO[C]=CS(C)(=O)=O + [H]", "bond_dissociation_enthalpy_kcal_per_mol": 110.5}
{"bond": "C-H", "radicals_formed": "[CH2]S(=O)(=O)C=COC + [H]", "bond_dissociation_enthalpy_kcal_per_mol": 103.9}
{"bond": "C-O", "radicals_formed": "C[O] + [CH]=CS(C)(=O)=O", "bond_dissociation_enthalpy_kcal_per_mol": 103.5}
{"bond": "C-H", "radicals_formed": "[CH2]OC=CS(C)(=O)=O + [H]", "bond_dissociation_enthalpy_kcal_per_mol": 99.7}
{"bond": "C-S", "radicals_formed": "[CH]=COC + C[S](=O)=O", "bond_dissociation_enthalpy_kcal_per_mol": 84.2}
{"bond": "C-S", "radicals_formed": "COC=C[S](=O)=O + [CH3]", "bond_dissociation_enthalpy_kcal_per_mol": 72.1}
{"bond": "C-O", "radicals_formed": "[CH3] + CS(=O)(=O)C=C[O]", "bond_dissociation_enthalpy_kcal_per_mol": 70.2}

**C=C(COC)COC=CS(C)(=O)=O**

{"bond": "C-H", "radicals_formed": "C=C(COC)COC=[C]S(C)(=O)=O + [H]", "bond_dissociation_enthalpy_kcal_per_mol": 113.9}
{"bond": "C-H", "radicals_formed": "[CH]=C(COC)COC=CS(C)(=O)=O + [H]", "bond_dissociation_enthalpy_kcal_per_mol": 112.5}
{"bond": "C-H", "radicals_formed": "C=C(COC)CO[C]=CS(C)(=O)=O + [H]", "bond_dissociation_enthalpy_kcal_per_mol": 109.0}
{"bond": "C-O", "radicals_formed": "C=C(C[O])COC + [CH]=CS(C)(=O)=O", "bond_dissociation_enthalpy_kcal_per_mol": 104.1}
{"bond": "C-H", "radicals_formed": "[CH2]S(=O)(=O)C=COCC(=C)COC + [H]", "bond_dissociation_enthalpy_kcal_per_mol": 103.7}
{"bond": "C-C", "radicals_formed": "C=[C]COC + [CH2]OC=CS(C)(=O)=O", "bond_dissociation_enthalpy_kcal_per_mol": 100.8}
{"bond": "C-C", "radicals_formed": "C=[C]COC=CS(C)(=O)=O + [CH2]OC", "bond_dissociation_enthalpy_kcal_per_mol": 97.9}
{"bond": "C-H", "radicals_formed": "[CH2]OCC(=C)COC=CS(C)(=O)=O + [H]", "bond_dissociation_enthalpy_kcal_per_mol": 97.3}
{"bond": "C-H", "radicals_formed": "C=C([CH]OC=CS(C)(=O)=O)COC + [H]", "bond_dissociation_enthalpy_kcal_per_mol": 86.6}
{"bond": "C-S", "radicals_formed": "[CH]=COCC(=C)COC + C[S](=O)=O", "bond_dissociation_enthalpy_kcal_per_mol": 85.3}
{"bond": "C-H", "radicals_formed": "C=C([CH]OC)COC=CS(C)(=O)=O + [H]", "bond_dissociation_enthalpy_kcal_per_mol": 84.7}
{"bond": "C-O", "radicals_formed": "C=C(C[O])COC=CS(C)(=O)=O + [CH3]", "bond_dissociation_enthalpy_kcal_per_mol": 84.7}
{"bond": "C-O", "radicals_formed": "[CH2]C(=C)COC=CS(C)(=O)=O + C[O]", "bond_dissociation_enthalpy_kcal_per_mol": 72.9}
{"bond": "C-S", "radicals_formed": "C=C(COC)COC=C[S](=O)=O + [CH3]", "bond_dissociation_enthalpy_kcal_per_mol": 72.2}
{"bond": "C-O", "radicals_formed": "[CH2]C(=C)COC + CS(=O)(=O)C=C[O]", "bond_dissociation_enthalpy_kcal_per_mol": 59.4}

**CC(C)C(F)CCc1ccccc1**

{"bond": "C-F", "radicals_formed": "CC(C)[CH]CCc1ccccc1 + [F]", "bond_dissociation_enthalpy_kcal_per_mol": 115.9}
{"bond": "C-H", "radicals_formed": "CC(C)C(F)CCc1cc[c]cc1 + [H]", "bond_dissociation_enthalpy_kcal_per_mol": 112.9}
{"bond": "C-H", "radicals_formed": "CC(C)C(F)CCc1c[c]ccc1 + [H]", "bond_dissociation_enthalpy_kcal_per_mol": 112.5}
{"bond": "C-H", "radicals_formed": "CC(C)C(F)CCc1[c]cccc1 + [H]", "bond_dissociation_enthalpy_kcal_per_mol": 112.3}
{"bond": "C-C", "radicals_formed": "[CH2]CC(F)C(C)C + [c]1ccccc1", "bond_dissociation_enthalpy_kcal_per_mol": 103.6}
{"bond": "C-H", "radicals_formed": "[CH2]C(C)C(F)CCc1ccccc1 + [H]", "bond_dissociation_enthalpy_kcal_per_mol": 101.9}
{"bond": "C-H", "radicals_formed": "CC(C)C(F)[CH]Cc1ccccc1 + [H]", "bond_dissociation_enthalpy_kcal_per_mol": 100.0}
{"bond": "C-H", "radicals_formed": "CC(C)[C](F)CCc1ccccc1 + [H]", "bond_dissociation_enthalpy_kcal_per_mol": 99.2}
{"bond": "C-H", "radicals_formed": "C[C](C)C(F)CCc1ccccc1 + [H]", "bond_dissociation_enthalpy_kcal_per_mol": 97.3}
{"bond": "C-C", "radicals_formed": "CC(C)[CH]F + [CH2]Cc1ccccc1", "bond_dissociation_enthalpy_kcal_per_mol": 92.4}
{"bond": "C-C", "radicals_formed": "C[CH]C + F[CH]CCc1ccccc1", "bond_dissociation_enthalpy_kcal_per_mol": 90.2}
{"bond": "C-H", "radicals_formed": "CC(C)C(F)C[CH]c1ccccc1 + [H]", "bond_dissociation_enthalpy_kcal_per_mol": 88.9}
{"bond": "C-C", "radicals_formed": "[CH3] + C[CH]C(F)CCc1ccccc1", "bond_dissociation_enthalpy_kcal_per_mol": 88.7}
{"bond": "C-C", "radicals_formed": "[CH2]C(F)C(C)C + [CH2]c1ccccc1", "bond_dissociation_enthalpy_kcal_per_mol": 79.0}

**N#CCC(CC=O)CCCO**

{"bond": "C-C", "radicals_formed": "[C]#N + [CH2]C(CC=O)CCCO", "bond_dissociation_enthalpy_kcal_per_mol": 123.4}
{"bond": "O-H", "radicals_formed": "N#CCC(CC=O)CCC[O] + [H]", "bond_dissociation_enthalpy_kcal_per_mol": 104.9}
{"bond": "C-H", "radicals_formed": "N#CCC(C[CH]CO)CC=O + [H]", "bond_dissociation_enthalpy_kcal_per_mol": 99.5}
{"bond": "C-H", "radicals_formed": "N#CCC([CH]CCO)CC=O + [H]", "bond_dissociation_enthalpy_kcal_per_mol": 99.2}
{"bond": "C-H", "radicals_formed": "N#CC[C](CC=O)CCCO + [H]", "bond_dissociation_enthalpy_kcal_per_mol": 98.2}
{"bond": "C-H", "radicals_formed": "N#CCC(CC=O)CC[CH]O + [H]", "bond_dissociation_enthalpy_kcal_per_mol": 95.1}
{"bond": "C-O", "radicals_formed": "[CH2]CCC(CC#N)CC=O + [OH]", "bond_dissociation_enthalpy_kcal_per_mol": 94.7}
{"bond": "C-H", "radicals_formed": "N#C[CH]C(CC=O)CCCO + [H]", "bond_dissociation_enthalpy_kcal_per_mol": 93.9}
{"bond": "C-H", "radicals_formed": "N#CCC([CH]C=O)CCCO + [H]", "bond_dissociation_enthalpy_kcal_per_mol": 93.4}
{"bond": "C-C", "radicals_formed": "[CH2]C(CC#N)CC=O + [CH2]CO", "bond_dissociation_enthalpy_kcal_per_mol": 90.3}
{"bond": "C-C", "radicals_formed": "N#CC[CH]CC=O + [CH2]CCO", "bond_dissociation_enthalpy_kcal_per_mol": 90.2}
{"bond": "C-H", "radicals_formed": "N#CCC(C[C]=O)CCCO + [H]", "bond_dissociation_enthalpy_kcal_per_mol": 89.9}
{"bond": "C-C", "radicals_formed": "[CH2]CC(CC#N)CC=O + [CH2]O", "bond_dissociation_enthalpy_kcal_per_mol": 86.3}
{"bond": "C-C", "radicals_formed": "[CH2]C(CC#N)CCCO + [CH]=O", "bond_dissociation_enthalpy_kcal_per_mol": 85.1}
{"bond": "C-C", "radicals_formed": "N#CC[CH]CCCO + [CH2]C=O", "bond_dissociation_enthalpy_kcal_per_mol": 83.4}
{"bond": "C-C", "radicals_formed": "[CH2]C#N + O=CC[CH]CCCO", "bond_dissociation_enthalpy_kcal_per_mol": 80.7}

**CCc1ccc(C(N)=O)cc1-c1ccccc1**

{"bond": "C-C", "radicals_formed": "CCc1[c]cc(C(N)=O)cc1 + [c]1ccccc1", "bond_dissociation_enthalpy_kcal_per_mol": 116.6}
{"bond": "C-H", "radicals_formed": "CCc1ccc(C(N)=O)cc1-c1[c]cccc1 + [H]", "bond_dissociation_enthalpy_kcal_per_mol": 113.1}
{"bond": "C-H", "radicals_formed": "CCc1ccc(C(N)=O)cc1-c1cc[c]cc1 + [H]", "bond_dissociation_enthalpy_kcal_per_mol": 113.0}
{"bond": "C-H", "radicals_formed": "CCc1ccc(C(N)=O)cc1-c1c[c]ccc1 + [H]", "bond_dissociation_enthalpy_kcal_per_mol": 112.6}
{"bond": "C-H", "radicals_formed": "CCc1[c]cc(C(N)=O)cc1-c1ccccc1 + [H]", "bond_dissociation_enthalpy_kcal_per_mol": 112.4}
{"bond": "C-H", "radicals_formed": "CCc1c[c]c(C(N)=O)cc1-c1ccccc1 + [H]", "bond_dissociation_enthalpy_kcal_per_mol": 110.9}
{"bond": "C-H", "radicals_formed": "CCc1ccc(C(N)=O)[c]c1-c1ccccc1 + [H]", "bond_dissociation_enthalpy_kcal_per_mol": 110.8}
{"bond": "N-H", "radicals_formed": "CCc1ccc(C([NH])=O)cc1-c1ccccc1 + [H]", "bond_dissociation_enthalpy_kcal_per_mol": 110.3}
{"bond": "C-H", "radicals_formed": "[CH2]Cc1ccc(C(N)=O)cc1-c1ccccc1 + [H]", "bond_dissociation_enthalpy_kcal_per_mol": 102.0}
{"bond": "C-C", "radicals_formed": "CCc1cc[c]cc1-c1ccccc1 + N[C]=O", "bond_dissociation_enthalpy_kcal_per_mol": 101.1}
{"bond": "C-C", "radicals_formed": "[CH2]C + NC(=O)c1cc[c]c(-c2ccccc2)c1", "bond_dissociation_enthalpy_kcal_per_mol": 101.1}
{"bond": "C-N", "radicals_formed": "CCc1ccc([C]=O)cc1-c1ccccc1 + [NH2]", "bond_dissociation_enthalpy_kcal_per_mol": 97.9}
{"bond": "C-H", "radicals_formed": "C[CH]c1ccc(C(N)=O)cc1-c1ccccc1 + [H]", "bond_dissociation_enthalpy_kcal_per_mol": 86.6}
{"bond": "C-C", "radicals_formed": "[CH3] + [CH2]c1ccc(C(N)=O)cc1-c1ccccc1", "bond_dissociation_enthalpy_kcal_per_mol": 76.7}